## Bond strengths, computed (gas phase, 298.15 K, machine-learned potential, ±0.02 eV)

### Cc1ccc2ccc(CO)nc2c1

bond: radicals formed, bond dissociation enthalpy (eV)
C-H: Cc1ccc2ccc([CH]O)nc2c1 + [H], 3.430
C-O: [CH2]c1ccc2ccc(C)cc2n1 + [OH], 3.689
C-H: [CH2]c1ccc2ccc(CO)nc2c1 + [H], 3.870
C-C: Cc1ccc2cc[c]nc2c1 + [CH2]O, 4.229
C-C: [CH3] + OCc1ccc2cc[c]cc2n1, 4.507
O-H: Cc1ccc2ccc(C[O])nc2c1 + [H], 4.650
C-H: Cc1ccc2[c]cc(CO)nc2c1 + [H], 4.880
C-H: Cc1c[c]c2ccc(CO)nc2c1 + [H], 4.894
C-H: Cc1[c]cc2ccc(CO)nc2c1 + [H], 4.897
C-H: Cc1ccc2c[c]c(CO)nc2c1 + [H], 4.921
C-H: Cc1[c]c2nc(CO)ccc2cc1 + [H], 4.981

### CP(C)C1C(=O)NC1c1ccncc1

C-P: [CH3] + C[P]C1C(=O)NC1c1ccncc1, 3.238
C-P: C[P]C + O=C1[CH]C(c2ccncc2)N1, 3.317
C-H: CP(C)C1[C](c2ccncc2)NC1=O + [H], 3.675
C-H: CP(C)[C]1C(=O)NC1c1ccncc1 + [H], 4.067
C-H: [CH2]P(C)C1C(=O)NC1c1ccncc1 + [H], 4.288
C-C: CP(C)C1[CH]NC1=O + [c]1ccncc1, 4.427
N-H: CP(C)C1C(=O)[N]C1c1ccncc1 + [H], 4.579
C-H: CP(C)C1C(=O)NC1c1c[c]ncc1 + [H], 4.660
C-H: CP(C)C1C(=O)NC1c1[c]cncc1 + [H], 4.939